Conformers (computed, isolated molecules, atoms numbered as in the SMILES, hydrogens last, ±0.4 kJ/mol)

N#Cc1ccc(CC(=O)/C=C(/O)[SiH3])cc1

conformer: shape | energy above the lowest (kJ/mol)
1: C5-C6-C7-C8 -116°; C6-C7-C8-O9 -97°; C7-C8-C10-C11 -177°; C10-C11-O12-H21 -180° | 0.0
2: C5-C6-C7-C8 107°; C6-C7-C8-O9 102°; C7-C8-C10-C11 177°; C10-C11-O12-H21 180° | 0.1
3: C5-C6-C7-C8 -104°; C6-C7-C8-O9 -102°; C7-C8-C10-C11 -179°; C10-C11-O12-H21 180° | 0.2
4: C5-C6-C7-C8 -90°; C6-C7-C8-O9 -1°; C7-C8-C10-C11 -179°; C10-C11-O12-H21 -180° | 2.2

N#Cc1ccc(CC(=O)/C=C/O)cc1

1: C5-C6-C7-C8 60°; C6-C7-C8-O9 -112°; C7-C8-C10-C11 179°; C10-C11-O12-H21 -1° | 0.0
2: C5-C6-C7-C8 -126°; C6-C7-C8-O9 -95°; C7-C8-C10-C11 -1°; C10-C11-O12-H21 0° | 0.2
3: C5-C6-C7-C8 -113°; C6-C7-C8-O9 -103°; C7-C8-C10-C11 -178°; C10-C11-O12-H21 -179° | 2.1
4: C5-C6-C7-C8 -89°; C6-C7-C8-O9 0°; C7-C8-C10-C11 180°; C10-C11-O12-H21 0° | 2.5

N#Cc1ccc(CC(=O)/C=C\O)cc1

1: C5-C6-C7-C8 -63°; C6-C7-C8-O9 100°; C7-C8-C10-C11 178°; C10-C11-O12-H21 0°; hydrogen bond O12-H···O9 1.69 Å | 0.0
2: C5-C6-C7-C8 -115°; C6-C7-C8-O9 -108°; C7-C8-C10-C11 -178°; C10-C11-O12-H21 0°; hydrogen bond O12-H···O9 1.70 Å | 0.1
3: C5-C6-C7-C8 -101°; C6-C7-C8-O9 -5°; C7-C8-C10-C11 180°; C10-C11-O12-H21 0°; hydrogen bond O12-H···O9 1.70 Å | 2.4

NC(=O)/C(O)=C/C(=O)CC1CC1

1: H13-N1-C2-O3 -180°; N1-C2-C4-O5 0°; C2-C4-O5-H15 -180°; C4-C6-C7-O8 -1°; C6-C7-C9-C10 -71°; hydrogen bond O5-H···O8 1.65 Å | 0.0
2: H13-N1-C2-O3 0°; N1-C2-C4-O5 0°; C2-C4-O5-H15 -180°; C4-C6-C7-O8 0°; C6-C7-C9-C10 172°; hydrogen bond O5-H···O8 1.66 Å | 0.2

NC(=O)/C(O)=C\C(=O)CC1CC1

1: H13-N1-C2-O3 180°; N1-C2-C4-O5 -180°; C2-C4-O5-H15 0°; C4-C6-C7-O8 0°; C6-C7-C9-C10 -172°; hydrogen bond N1-H···O8 1.69 Å; hydrogen bond O5-H···O3 1.81 Å | 0.0
2: H13-N1-C2-O3 -180°; N1-C2-C4-O5 -180°; C2-C4-O5-H15 0°; C4-C6-C7-O8 -1°; C6-C7-C9-C10 -75°; hydrogen bond N1-H···O8 1.69 Å; hydrogen bond O5-H···O3 1.80 Å | 0.2

NC(=O)/C(O)=C/C(=O)CCC(=O)O

1: H14-N1-C2-O3 -180°; N1-C2-C4-O5 2°; C2-C4-O5-H16 -180°; C4-C6-C7-O8 1°; C6-C7-C9-C10 172°; hydrogen bond O5-H···O8 1.67 Å | 0.0
2: H14-N1-C2-O3 -180°; N1-C2-C4-O5 0°; C2-C4-O5-H16 180°; C4-C6-C7-O8 0°; C6-C7-C9-C10 -175°; hydrogen bond O5-H···O8 1.66 Å | 3.7
3: H14-N1-C2-O3 0°; N1-C2-C4-O5 -2°; C2-C4-O5-H16 180°; C4-C6-C7-O8 0°; C6-C7-C9-C10 -178°; hydrogen bond O5-H···O8 1.67 Å | 8.6
4: H14-N1-C2-O3 0°; N1-C2-C4-O5 -1°; C2-C4-O5-H16 -180°; C4-C6-C7-O8 0°; C6-C7-C9-C10 92°; hydrogen bond O5-H···O8 1.64 Å | 9.1